Proton affinities, calculated (isolated molecules, 298.15 K, from a machine-learned potential, ±2 kJ/mol)

CC(C)CNc1cccc(N(C)C)c1

{"ion_formed": "CC(C)CNc1cccc([NH+](C)C)c1", "atom": "N", "proton_affinity_kj_per_mol": 967.6}
{"ion_formed": "CC(C)C[NH2+]c1cccc(N(C)C)c1", "atom": "N", "proton_affinity_kj_per_mol": 957.5}

CC(C)CNc1cccc(S)c1

{"ion_formed": "CC(C)C[NH2+]c1cccc(S)c1", "atom": "N", "proton_affinity_kj_per_mol": 926.6}
{"ion_formed": "CC(C)CNc1cccc([SH2+])c1", "atom": "S", "proton_affinity_kj_per_mol": 819.1}

CC(C)CNc1cccc([N+](=O)[O-])c1

{"ion_formed": "CC(C)C[NH2+]c1cccc([N+](=O)[O-])c1", "atom": "N", "proton_affinity_kj_per_mol": 889.4}

CC(C)c1cccc(NCC#N)c1

{"ion_formed": "CC(C)c1cccc([NH2+]CC#N)c1", "atom": "N", "proton_affinity_kj_per_mol": 869.3}
{"ion_formed": "CC(C)c1cccc(NCC#[NH+])c1", "atom": "N", "proton_affinity_kj_per_mol": 799.9}

CC(C)c1cccc(NCC(=O)O)c1

{"ion_formed": "CC(C)c1cccc([NH2+]CC(=O)O)c1", "atom": "N", "proton_affinity_kj_per_mol": 914.9}

CC(C)c1cccc(NCC(C)(C)C)c1

{"ion_formed": "CC(C)c1cccc([NH2+]CC(C)(C)C)c1", "atom": "N", "proton_affinity_kj_per_mol": 947.7}

CC(C)c1cccc(NCC(N)=O)c1

{"ion_formed": "CC(C)c1cccc([NH2+]CC(N)=O)c1", "atom": "N", "proton_affinity_kj_per_mol": 932.2}
{"ion_formed": "CC(C)c1cccc(NCC(N)=[OH+])c1", "atom": "O", "proton_affinity_kj_per_mol": 902.2}

CC(C)c1cccc(NCC=O)c1

{"ion_formed": "CC(C)c1cccc([NH2+]CC=O)c1", "atom": "N", "proton_affinity_kj_per_mol": 912.5}